Enthalpies of isomers, calculated (gas phase, 298.15 K)

C13H24N2O3S (±1.2 kJ/mol)

isomer: relative enthalpy (kJ/mol)
- O=S(=O)(NC1CCCCC1)[C@]12CCCC[C@H]1CNO2: 0.0
- O=S(=O)(NC1CCCCC1)[C@]12CCCC[C@@H]1CNO2: 18.8

C4H7NO4S (±0.8 kJ/mol)

- CS(=O)(=O)CC(=O)/N=C\O: 0.0
- CS(=O)(=O)CC(=O)/N=C/O: 8.4

C17H17N5O2 (±4 kJ/mol)

- COc1cc(C(=O)N[C@H]2CCCc3ccc4ncncc4c32)n[nH]1: 0.0
- O=C(Nc1ccccc1)Nc1cncc(CCCc2nnco2)c1: 11.5
- C(/CO[C@H]1CCCCO1)=N/c1ncnc2cc3cncnc3cc12: 83.3
- CCOc1cnn([C@H](O)c2ccccc2/C=N/c2ccccn2)n1: 153.3
- OCCc1ncc2nc(/N=N/c3ccccn3)ccc2c1CCO: 155.9
- CN(c1cccc(CCO)c1)c1nc(/C=N\O)nc2cnccc12: 164.8
- C=Cc1ccc(C(=O)N[C@H]2CCCCc3nn[nH]c32)c2cnoc12: 176.4
- O=C(NCCc1cccc2ccc3c(c12)NCCC3)c1nnon1: 188.9
- O[C@H]1COC[C@H]1[C@@H](/C=C\n1ncc2nccnc21)c1cccnc1: 194.4
- NN[C@]1(C(=O)Nc2cnccn2)CO[C@H](C#Cc2ccccc2)C1: 262.3
- O=C(c1cnnnc1)[C@H]1CC[C@H](/N=N/[C@H]2COc3ccccc32)C1: 357.6

C5H11NO2 (±0.8 kJ/mol)

- COC/C=N/COC: 0.0
- COC/C=N\COC: 12.0

C5H8FNO2S (±1.9 kJ/mol)

- CS(=O)(=O)C[C@H](F)CC#N: 0.0
- C[S@](=O)[C@](O)(C#N)CCF: 69.1

C11H18ClF3OS (±1.1 kJ/mol)

- CC(C)(C)[C@H]1S[C@H](Cl)[C@](C)(C(F)(F)F)C[C@H]1O: 0.0
- CC(C)(C)[C@H]1S[C@@H](Cl)[C@](C)(C(F)(F)F)C[C@H]1O: 1.7
- CC(C)(C)[C@H]1S[C@H](Cl)[C@](C)(C(F)(F)F)C[C@@H]1O: 4.1
- CC(C)(C)[C@H]1S[C@H](Cl)[C@@](C)(C(F)(F)F)C[C@@H]1O: 8.1